Distorted molecules: computed forces (eV/Å, ±0.009) and positions (Å); atoms in the order of the SMILES, hydrogens last

O=C(CN[N+](=O)[O-])OCC(F)(F)F:

Energy above the relaxed shape: 2.924 eV

18
forces, positions
O 3.881 4.684 1.762 0.909 0.696 0.364
C -1.326 -3.473 -0.981 0.184 -0.115 0.012
C 1.068 -1.185 -1.694 0.484 -1.561 0.201
N -3.010 3.083 6.858 1.912 -1.980 0.437
N 3.662 1.089 -1.059 2.734 -1.589 -0.489
O -2.054 0.065 -2.640 3.923 -1.462 -0.017
O 1.636 0.013 0.674 2.260 -1.455 -1.623
O -0.911 -0.875 -1.331 -1.005 0.094 -0.507
C -5.663 -4.316 3.383 -1.372 1.449 -0.707
C 3.534 3.805 -6.090 -2.351 1.728 0.559
F -0.391 -0.668 1.175 -2.675 3.059 0.271
F 0.095 -0.491 1.675 -1.770 1.673 1.696
F -3.224 -2.053 1.088 -3.369 1.020 0.401
H -0.907 -0.958 1.663 -0.053 -1.825 1.047
H -0.142 -0.296 -0.076 0.111 -2.107 -0.650
H -1.413 -2.929 -3.856 2.306 -1.325 1.451
H -0.426 0.157 -0.901 -1.932 1.543 -1.594
H 5.590 4.348 0.347 -0.627 2.015 -0.556

Bond to hydrogen, length, relaxed length, force on H away from its neighbour:
C3–H14 1.036 1.090 2.072
C3–H15 1.078 1.084 0.259
N4–H16 1.270 1.011 -5.028
C9–H17 1.053 1.086 0.999
C9–H18 0.948 1.085 7.046

CO/C(CN)=N\C[Si](C)(C)C:

Energy above the relaxed shape: 1.102 eV

29
forces, positions
C 1.307 -2.663 -2.095 -0.379 -2.694 -1.266
O -0.466 0.711 0.189 0.208 -1.436 -1.140
C -0.052 2.672 -0.494 -0.598 -0.363 -1.324
C -0.819 0.499 2.078 -1.970 -0.539 -1.995
N 1.790 1.190 -1.710 -1.864 -0.933 -3.360
N -1.865 -2.681 -0.748 -0.181 0.862 -1.078
C 1.502 -0.697 0.977 1.081 0.989 -0.463
Si -1.115 0.135 -0.129 0.952 1.010 1.431
C 1.197 -1.457 -2.012 2.622 1.182 2.213
C -3.311 4.832 2.785 0.103 -0.589 2.000
C -0.197 -1.181 2.337 -0.111 2.506 1.852
H -0.629 0.302 1.192 -1.122 -2.960 -0.559
H 1.149 0.535 1.300 -0.881 -2.890 -2.285
H -1.444 0.895 -0.430 0.503 -3.414 -1.110
H 0.855 -0.679 -0.111 -2.563 0.404 -1.818
H 0.431 0.402 -0.295 -2.545 -1.328 -1.453
H -1.705 -1.714 0.876 -1.287 -0.185 -3.886
H 0.287 0.344 -0.226 -2.781 -1.082 -3.762
H -0.177 -0.002 -0.084 1.808 0.205 -0.725
H 0.165 0.808 -0.311 1.545 1.914 -0.731
H -0.717 0.943 0.310 3.258 0.279 1.938
H -0.013 0.315 -0.194 3.186 2.040 1.873
H -0.217 0.047 1.868 2.597 1.219 3.253
H 2.716 -4.333 -1.161 0.623 -1.381 1.770
H 0.478 -0.135 -1.530 -0.065 -0.537 3.139
H 0.454 0.048 -0.142 -0.925 -0.669 1.608
H 0.451 1.009 -0.454 0.345 3.421 1.586
H -0.628 -0.038 -0.823 -1.102 2.445 1.465
H 0.572 -0.106 -0.959 -0.323 2.564 2.965

Bond to hydrogen, length, relaxed length, force on H away from its neighbour:
C1–H12 1.060 1.090 1.161
C1–H13 1.153 1.088 -1.741
C1–H14 1.149 1.084 -1.727
C4–H15 1.128 1.090 -1.035
C4–H16 1.117 1.090 -0.649
N5–H17 1.081 1.012 -2.522
N5–H18 1.012 1.012 -0.221
C7–H19 1.101 1.094 -0.095
C7–H20 1.069 1.092 0.849
C9–H21 1.138 1.091 -1.224
C9–H22 1.082 1.091 0.304
C9–H23 1.041 1.091 1.873
C10–H24 0.975 1.090 5.242
C10–H25 1.152 1.092 -1.588
C10–H26 1.103 1.091 -0.376
C11–H27 1.056 1.090 1.183
C11–H28 1.066 1.091 0.885
C11–H29 1.134 1.091 -1.053

N=C(CC1CCC1)OCC(N)=O:

Energy above the relaxed shape: 2.113 eV

26
forces, positions
N -2.053 -2.646 1.882 0.282 -1.583 -0.227
C 1.093 -1.932 4.843 0.262 -0.668 0.599
C -1.769 3.192 -2.602 0.839 0.644 0.625
C -2.238 4.147 0.355 1.181 1.049 -0.821
C 2.091 3.011 3.688 -0.055 1.368 -1.845
C -0.783 0.181 1.191 0.778 2.580 -2.369
C -2.451 -3.188 -0.008 1.596 2.656 -1.063
O -0.553 1.290 -0.970 -0.011 -1.009 1.938
C 0.740 0.529 1.945 -0.494 -2.290 2.256
C -4.580 -2.210 4.311 -1.927 -2.537 2.059
N 5.093 1.764 -2.506 -2.467 -2.390 0.882
O 2.960 1.374 -2.050 -2.703 -2.974 3.001
H 1.339 1.369 -4.353 0.501 -1.280 -1.079
H 0.618 -0.455 1.206 1.732 0.790 1.171
H 1.423 -0.629 -0.385 0.007 1.330 1.018
H 0.928 -0.982 -0.601 1.907 0.444 -1.276
H -1.137 -3.176 -3.052 -0.134 0.601 -2.461
H 0.850 -0.290 -0.499 -0.995 1.643 -1.304
H 0.600 -0.432 -0.969 1.401 2.299 -3.175
H -0.156 0.048 -0.061 0.247 3.484 -2.644
H 0.346 0.384 0.319 1.033 3.211 -0.329
H 1.616 0.763 0.065 2.623 2.808 -1.114
H 0.814 -1.268 -0.909 0.064 -3.006 1.735
H -0.204 0.132 -0.781 -0.298 -2.419 3.342
H -4.443 -0.956 -0.312 -3.346 -2.538 0.625
H -0.143 -0.020 0.253 -1.837 -2.177 0.114

Bond to hydrogen, length, relaxed length, force on H away from its neighbour:
N1–H13 0.930 1.012 4.747
C3–H14 1.057 1.093 1.082
C3–H15 1.148 1.093 -1.539
C4–H16 1.049 1.093 1.469
C5–H17 0.987 1.089 4.464
C5–H18 1.119 1.090 -1.027
C6–H19 1.057 1.088 1.208
C6–H20 1.084 1.087 0.132
C7–H21 1.079 1.091 0.234
C7–H22 1.039 1.087 1.705
C9–H23 1.047 1.090 1.754
C9–H24 1.111 1.083 -0.815
N11–H25 0.928 1.004 4.449
N11–H26 1.016 1.008 -0.284

C=C/C=C/CO[C@H](C=C)C=O:

Energy above the relaxed shape: 1.055 eV

23
forces, positions
C -0.024 -0.029 0.023 3.574 -1.766 1.582
C 0.174 -0.100 -0.187 2.345 -1.990 1.101
C 0.316 -0.405 0.339 1.726 -1.171 0.073
C 0.946 0.202 1.904 0.496 -1.389 -0.411
C -3.075 -4.803 -6.064 -0.068 -0.428 -1.308
O 0.360 1.059 1.152 -1.331 0.078 -1.030
C -0.808 0.628 0.513 -1.084 1.129 -0.127
C 0.036 0.114 0.079 -2.362 1.548 0.537
C 0.024 0.011 0.009 -3.555 1.039 0.242
C -0.027 0.010 -0.028 -0.546 2.339 -0.882
O 0.006 -0.003 0.017 0.191 3.159 -0.400
H 0.000 -0.007 -0.009 4.176 -0.945 1.216
H -0.009 0.033 0.012 4.001 -2.396 2.349
H -0.007 -0.004 0.008 1.761 -2.819 1.484
H -0.056 0.065 0.094 2.312 -0.343 -0.315
H -0.098 0.099 -0.167 -0.105 -2.202 -0.020
H 1.112 1.505 0.050 0.587 0.196 -1.837
H 1.205 1.641 2.264 -0.434 -1.163 -2.324
H -0.047 -0.002 -0.006 -0.346 0.846 0.631
H -0.031 0.004 0.011 -2.253 2.332 1.277
H 0.003 -0.004 -0.008 -4.442 1.389 0.750
H -0.005 -0.018 -0.014 -3.661 0.261 -0.498
H 0.003 0.001 0.007 -0.922 2.419 -1.919

Bond to hydrogen, length, relaxed length, force on H away from its neighbour:
C1–H12 1.082 1.082 -0.002
C1–H13 1.081 1.081 -0.014
C2–H14 1.084 1.084 0.010
C3–H15 1.086 1.086 -0.014
C4–H16 1.084 1.084 -0.080
C5–H17 1.048 1.096 1.566
C5–H18 1.306 1.088 -3.022
C7–H19 1.095 1.095 -0.035
C8–H20 1.084 1.084 0.007
C9–H21 1.080 1.080 -0.008
C9–H22 1.079 1.079 0.023
C10–H23 1.106 1.106 -0.008

F/N=C\C=C\OC(F)(F)F:

Energy above the relaxed shape: 0.172 eV

13
forces, positions
F -0.034 -0.048 0.433 -0.315 3.659 0.714
N 0.466 -1.690 -0.855 -0.473 3.331 -0.625
C -0.787 1.822 0.899 -0.297 2.042 -0.798
C 0.664 1.220 1.019 -0.120 1.044 0.220
C -0.142 -1.764 -2.179 0.016 -0.221 -0.092
O -0.224 -0.098 0.033 0.247 -1.170 0.865
C -0.142 -0.459 0.874 0.304 -2.452 0.425
F 0.814 0.243 0.518 -0.830 -2.839 -0.196
F 0.089 -0.061 -0.498 1.312 -2.638 -0.403
F -0.514 0.389 -0.746 0.523 -3.215 1.502
H -0.017 -0.060 -0.749 -0.423 1.738 -1.809
H -0.252 0.027 -0.128 0.038 1.353 1.247
H 0.078 0.480 1.377 -0.057 -0.606 -1.153

Bond to hydrogen, length, relaxed length, force on H away from its neighbour:
C3–H11 1.063 1.083 0.731
C4–H12 1.084 1.077 -0.150
C5–H13 1.131 1.081 -1.460

C=C[C@H](OC(=O)CC(F)(F)F)C(=O)O:

Energy above the relaxed shape: 6.904 eV

21
forces, positions
C -5.269 3.640 3.887 1.924 -2.193 -1.273
C 2.334 -2.152 -0.481 0.988 -2.403 -0.221
C 0.137 -6.785 -1.825 0.055 -1.291 0.431
O -3.738 4.773 -1.077 0.287 -0.275 -0.393
C 0.794 -0.434 3.587 -0.819 0.694 -0.208
O 1.764 0.144 -3.199 -1.651 0.510 0.688
C 3.248 -6.799 2.899 -0.508 2.094 -0.824
C 7.046 6.540 2.171 -1.680 2.814 -0.796
F -1.463 1.439 8.191 -2.146 3.222 0.260
F -13.444 -9.167 -9.235 -2.560 2.516 -1.449
F 3.854 6.214 -1.936 -1.377 3.908 -1.449
C 1.544 12.390 -5.785 0.480 -1.067 1.801
O 0.891 2.137 -1.244 0.847 0.030 2.179
O -4.193 -14.858 4.072 0.399 -1.876 2.597
H 1.578 -1.654 -1.083 2.511 -2.968 -1.573
H 0.874 -1.977 -0.036 1.842 -1.116 -1.643
H -0.180 2.497 -1.010 0.984 -3.484 0.280
H 1.629 1.758 -0.073 -0.987 -1.854 0.424
H -0.400 0.643 -0.300 0.344 2.374 -0.197
H 0.820 0.276 -2.223 -0.224 1.843 -1.781
H 2.173 1.372 4.702 0.754 -1.809 3.400

Bond to hydrogen, length, relaxed length, force on H away from its neighbour:
C1–H15 1.017 1.079 2.490
C1–H16 1.142 1.079 -1.916
C2–H17 1.191 1.082 -2.690
C3–H18 1.184 1.090 -2.268
C7–H19 1.094 1.090 -0.319
C7–H20 1.029 1.086 2.226
O14–H21 0.881 0.966 5.269